Enthalpies of isomers of C13H18, computed (isolated molecules, 298.15 K, ±0.01 eV):

isomer: ΔH relative to the lowest isomer listed (eV)
- Cc1cccc(/C=C/C(C)(C)C)c1: 0.000
- Cc1cccc(/C=C\C(C)(C)C)c1: 0.244